# Proton affinities, computed (gas phase, 298.15 K, from a machine-learned potential, ±2 kJ/mol)

## C=C(C=CC(=O)O)c1ccco1

| ion formed | atom | proton affinity (kJ/mol) |
| --- | --- | --- |
| C=C(C=CC(O)=[OH+])c1ccco1 | O | 844 |

## O=C(CS)SCO

| ion formed | atom | proton affinity (kJ/mol) |
| --- | --- | --- |
| OCSC(=[OH+])CS | O | 827 |
| O=C(C[SH2+])SCO | S | 776 |
| O=C(CS)[SH+]CO | S | 771 |

## O=C(CF)OC[N+](=O)[O-]

| ion formed | atom | proton affinity (kJ/mol) |
| --- | --- | --- |
| O=[N+]([O-])COC(=[OH+])CF | O | 754 |

## CCCC(=O)Nc1cccc(S(C)(=O)=O)c1

| ion formed | atom | proton affinity (kJ/mol) |
| --- | --- | --- |
| CCCC(=[OH+])Nc1cccc(S(C)(=O)=O)c1 | O | 882 |
| CCCC(=O)Nc1cccc(S(C)(=O)=[OH+])c1 | O | 848 |